Conformers of CC(C)c1cc2c(F)nccc2nc1/C=N/OC(N)=O, computed (gas phase, atoms numbered as in the SMILES, hydrogens last, ±0.1 kcal/mol)

conformer	shape	energy above the lowest (kcal/mol)
1	C1-C2-C4-C5 93°; N13-C14-C15-N16 -164°; C15-N16-O17-C18 -179°; N16-O17-C18-N19 -1°; O17-C18-N19-H32 172°	0.00
2	C1-C2-C4-C5 27°; N13-C14-C15-N16 174°; C15-N16-O17-C18 -179°; N16-O17-C18-N19 179°; O17-C18-N19-H32 15°	0.48
3	C1-C2-C4-C5 -21°; N13-C14-C15-N16 -2°; C15-N16-O17-C18 -179°; N16-O17-C18-N19 1°; O17-C18-N19-H32 -2°	1.62